## Calculated geometry (gas phase, Å, at the energy minimum)

### O/N=C(/NO)c1cnsn1, C3H4N4O2S

Rotational constants (GHz): 1.796, 0.966, 0.655

14
O/N=C(/NO)c1cnsn1 C3H4N4O2S
N 1.125 -1.022 -0.976
C 0.690 1.220 -1.213
S 2.107 -0.451 -2.127
O -1.701 1.655 0.113
H -1.222 -1.530 1.886
C 0.384 -0.003 -0.548
N -0.537 -1.502 1.141
N 1.641 1.105 -2.123
N -1.553 0.515 0.909
H -2.463 2.080 0.513
H 0.221 2.170 -1.030
H 1.172 -2.291 1.156
O 0.727 -1.704 1.775
C -0.592 -0.243 0.524

### C#CCC(=O)OCc1ccncc1, C10H9NO2

Rotational constants (GHz): 1.860, 0.390, 0.365

22
C#CCC(=O)OCc1ccncc1 C10H9NO2
C -0.497 -0.136 1.597
C 0.167 1.968 0.373
C -0.825 1.097 0.808
N -1.462 3.375 -0.701
C 2.096 -3.019 -1.291
H 0.425 -0.012 2.158
H 0.553 3.775 -0.722
H 0.116 -2.372 -1.582
C 3.165 -3.351 -1.731
C -2.142 1.393 0.471
H 0.325 -3.472 -0.243
C 0.792 -2.639 -0.768
H -2.952 0.749 0.787
H -3.424 2.783 -0.550
C -0.201 3.083 -0.372
O -0.372 -1.282 0.729
O 1.795 -0.761 0.394
C -2.407 2.532 -0.278
H 1.206 1.775 0.598
C 0.842 -1.455 0.173
H 4.111 -3.637 -2.119
H -1.311 -0.394 2.269

### COC(=O)CNCCN, C5H12N2O2

Rotational constants (GHz): 5.165, 0.628, 0.602

21
COC(=O)CNCCN C5H12N2O2
H 3.979 -0.177 0.592
O -2.316 -0.585 -1.479
N 0.595 -0.678 0.693
C -0.390 -1.171 -0.239
H -4.170 0.054 -0.791
H 1.897 1.123 2.167
H 0.063 -1.314 -1.219
H 0.616 1.356 0.038
H -0.758 -2.147 0.083
H 2.971 -0.987 1.566
H -3.980 -0.198 -2.549
C -1.606 -0.274 -0.386
C -3.515 0.183 -1.648
C 1.295 0.510 0.210
H -3.273 1.237 -1.756
N 3.413 -0.086 1.425
H 2.840 1.839 0.881
H 0.123 -0.438 1.557
C 2.372 0.910 1.206
H 1.761 0.254 -0.745
O -1.918 0.588 0.395

### NC(=O)CC(O)(O)Oc1ccccc1, C9H11NO4

Rotational constants (GHz): 1.477, 0.411, 0.379

25
NC(=O)CC(O)(O)Oc1ccccc1 C9H11NO4
C -0.876 0.790 3.235
H 2.578 0.276 -1.448
O 0.090 -1.200 -2.986
C 0.560 0.784 -0.971
C -2.129 0.191 3.165
C 1.226 -0.995 -2.576
H -2.822 0.287 3.988
C 1.620 0.327 -1.959
O 0.934 2.004 -0.441
H -0.593 1.352 4.114
O 0.557 -0.235 0.025
H -0.801 0.179 -2.146
H 3.087 -1.793 -2.235
N 2.205 -1.916 -2.693
C -1.596 -0.667 0.975
H 1.002 1.116 2.216
C -2.485 -0.539 2.036
H 1.680 1.072 -2.752
H 0.122 2.482 -0.246
C 0.021 0.666 2.179
H -3.456 -1.009 1.979
C -0.348 -0.061 1.054
O -0.684 0.937 -1.545
H -1.852 -1.230 0.090
H 1.963 -2.819 -3.058